Electron affinities of radicals (computed, gas phase, 298.15 K, from a machine-learned potential, ±0.02 eV):

radical: anion | electron affinity (eV)
- Cc1ccc(C2CC[C]2C=O)cc1: Cc1ccc(C2CC[C-]2C=O)cc1 | 1.758